Electron affinities of radicals, calculated (gas phase, 298.15 K, from a machine-learned potential, ±0.02 eV):

| radical | anion | electron affinity (eV) |
| --- | --- | --- |
| ClC1=CC(Cl)=N[N]1 | Clc1cc(Cl)[n-]n1 | 3.508 |
| FC(F)(F)C1=CC(c2ccccc2)=N[N]1 | FC(F)(F)c1cc(-c2ccccc2)n[n-]1 | 3.593 |
| FC(F)(F)C1=CC(Br)=N[N]1 | FC(F)(F)c1cc(Br)n[n-]1 | 3.970 |
| FC(F)(F)C1=CC(C(F)(F)F)=N[N]1 | FC(F)(F)c1cc(C(F)(F)F)[n-]n1 | 4.430 |
| FC(F)(F)C1=N[N]C(C2CC2)=C1 | FC(F)(F)c1cc(C2CC2)[n-]n1 | 3.317 |
| FC(F)(F)C1=CC(Cc2ccccc2)=N[N]1 | FC(F)(F)c1cc(Cc2ccccc2)n[n-]1 | 3.651 |
| FC(F)(F)C1=CC(Cl)=N[N]1 | FC(F)(F)c1cc(Cl)n[n-]1 | 3.927 |
| FC(F)(F)c1cc([S])[nH]n1 | FC(F)(F)c1cc([S-])[nH]n1 | 2.972 |
| FC(F)(F)C1=N[N]C(S)=C1 | FC(F)(F)c1cc(S)[n-]n1 | 3.448 |
| FC1=CC(Br)=N[N]1 | Fc1cc(Br)n[n-]1 | 3.467 |
| FC1=CC(C2CC2)=N[N]1 | Fc1cc(C2CC2)n[n-]1 | 2.864 |
| FC1=N[N]C(Cl)=C1 | Fc1cc(Cl)[n-]n1 | 3.415 |
| N#CC1=N[N]C(c2ccccc2)=C1 | N#Cc1cc(-c2ccccc2)[n-]n1 | 3.691 |